## Conformers of C[Si](C)(C)/C=C/C(=O)CC(=O)O, computed (gas phase, atoms numbered as in the SMILES, hydrogens last, from a machine-learned potential, ±0.1 kcal/mol)

{"conformer": "1", "shape": "C1-Si2-C5-C6 0°; C5-C6-C7-O8 0°; C6-C7-C9-C10 171°; C7-C9-C10-O11 -171°; C9-C10-O12-H26 -3°; hydrogen bond O12-H···O8 1.72 Å", "energy_above_the_lowest_kcal_per_mol": 0.00}
{"conformer": "2", "shape": "C1-Si2-C5-C6 -125°; C5-C6-C7-O8 -3°; C6-C7-C9-C10 -177°; C7-C9-C10-O11 176°; C9-C10-O12-H26 2°; hydrogen bond O12-H···O8 1.72 Å", "energy_above_the_lowest_kcal_per_mol": 0.02}
{"conformer": "3", "shape": "C1-Si2-C5-C6 4°; C5-C6-C7-O8 -178°; C6-C7-C9-C10 180°; C7-C9-C10-O11 -96°; C9-C10-O12-H26 -176°", "energy_above_the_lowest_kcal_per_mol": 0.66}
{"conformer": "4", "shape": "C1-Si2-C5-C6 180°; C5-C6-C7-O8 -180°; C6-C7-C9-C10 179°; C7-C9-C10-O11 -180°; C9-C10-O12-H26 0°; hydrogen bond O12-H···O8 1.71 Å", "energy_above_the_lowest_kcal_per_mol": 0.80}
{"conformer": "5", "shape": "C1-Si2-C5-C6 120°; C5-C6-C7-O8 -5°; C6-C7-C9-C10 65°; C7-C9-C10-O11 -8°; C9-C10-O12-H26 -180°", "energy_above_the_lowest_kcal_per_mol": 1.18}